# Computed tautomeric equilibria (gas phase, 298.15 K, machine-learned potential, ±1.7 kJ/mol)

{"tautomer_a": "CN(C)COC(=O)NCF", "tautomer_b": "CN(C)COC(O)=NCF", "delta_h_a_to_b_kj_per_mol": 82, "delta_g_a_to_b_kj_per_mol": 83}
{"tautomer_a": "CCc1ccc(C=O)[nH]1", "tautomer_b": "CCC1=NC(C=O)C=C1", "delta_h_a_to_b_kj_per_mol": 90, "delta_g_a_to_b_kj_per_mol": 88}
{"tautomer_a": "CCc1ccc(C=O)[nH]1", "tautomer_b": "CC=C1C=CC(C=O)N1", "delta_h_a_to_b_kj_per_mol": 112, "delta_g_a_to_b_kj_per_mol": 111}
{"tautomer_a": "CCc1ccc(C=O)[nH]1", "tautomer_b": "CC=c1ccc(=CO)[nH]1", "delta_h_a_to_b_kj_per_mol": 117, "delta_g_a_to_b_kj_per_mol": 117}
{"tautomer_a": "CCc1ccc(C=O)[nH]1", "tautomer_b": "CCC1=NC(=CO)C=C1", "delta_h_a_to_b_kj_per_mol": 61, "delta_g_a_to_b_kj_per_mol": 62}